## Heats of reaction (calculated, isolated molecules, 298.15 K, machine-learned potential, ±0.6 kcal/mol)

| reaction | reaction enthalpy (kcal/mol) |
| --- | --- |
| C=CC (propene) + CC1=NOCC1 -> C=C(C)C1=NOCC1 + C (methane) | -8.4 |
| CC(CO)C1=NOCC1 -> C=C(C)C1=NOCC1 + O (water) | 5.4 |
| CC(C)(Cl)C1=NOCC1 -> C=C(C)C1=NOCC1 + Cl (hydrogen chloride) | 12.7 |
| C=C(C)C1=NOCC1Cl + Cl (hydrogen chloride) -> C=C(C)C1=NOCC1 + ClCl (chlorine) | 27.9 |
| CC(CCl)C1=NOCC1 -> C=C(C)C1=NOCC1 + Cl (hydrogen chloride) | 9.2 |
| CC(C)(O)C1=NOCC1 -> C=C(C)C1=NOCC1 + O (water) | 9.2 |
| CC1(C2=NOCC2)CC=CCC1 -> C=C(C)C1=NOCC1 + C=CC=C (1,3-butadiene) | 35.4 |
| CC(Br)(CBr)C1=NOCC1 -> C=C(C)C1=NOCC1 + BrBr (bromine) | 23.3 |
| C=CCC1CCON1 -> C=CCC1=NOCC1 + [H][H] (hydrogen) | 10.5 |
| CCCC1=NOCC1 -> C=CCC1=NOCC1 + [H][H] (hydrogen) | 30.5 |
| CC(Br)CC1=NOCC1 -> C=CCC1=NOCC1 + Br (hydrogen bromide) | 19.2 |
| BrCCCC1=NOCC1 -> C=CCC1=NOCC1 + Br (hydrogen bromide) | 18.1 |
| BrCC(Br)CC1=NOCC1 -> C=CCC1=NOCC1 + BrBr (bromine) | 29.0 |
| ClCCCC1=NOCC1 -> C=CCC1=NOCC1 + Cl (hydrogen chloride) | 15.9 |
| C=CC (propene) + CC1=NOCC1 -> C=CCC1=NOCC1 + C (methane) | -1.9 |
| C=C (ethylene) + CCC1=NOCC1 -> C=CCC1=NOCC1 + C (methane) | -4.9 |